Distorted molecules: calculated positions (Å), relaxed positions (Å), forces (kJ/mol/Å, ±0.9) and work on the way back, half of force times distance (kJ/mol); atoms in the order of the SMILES, hydrogens last

COc1ccc(NC(=S)NS)cc1:

23
positions, relaxed positions, forces, work
C -0.788 -0.236 4.220 -0.936 -0.363 4.229 -689.8 -781.7 199.3 101.6
O -0.129 0.547 3.491 -0.145 0.557 3.502 330.6 322.7 -335.3 -2.9
C 0.017 0.284 2.118 -0.057 0.358 2.160 254.5 528.6 175.7 13.8
C 0.810 1.365 1.454 0.732 1.272 1.460 -415.8 -630.5 56.6 45.7
C 0.902 1.213 0.143 0.883 1.149 0.094 -123.3 -240.1 -293.1 16.0
C 0.256 0.139 -0.654 0.250 0.118 -0.611 -265.5 -145.7 1013.7 24.1
N 0.388 0.044 -1.903 0.454 0.116 -2.007 498.9 659.7 -716.7 77.5
C 0.200 -0.734 -2.911 0.197 -0.808 -2.946 -151.8 -282.3 -41.3 11.4
S -0.564 -2.133 -2.815 -0.502 -2.302 -2.777 -185.0 -314.6 73.0 22.2
N 0.624 -0.540 -4.165 0.588 -0.431 -4.222 287.4 556.8 0.7 25.2
S 1.265 1.037 -4.681 1.298 1.018 -4.683 144.1 -182.0 44.8 4.1
C -0.590 -0.845 0.140 -0.540 -0.786 0.084 338.0 339.3 -491.6 32.2
C -0.596 -0.667 1.455 -0.688 -0.667 1.467 -392.6 -404.5 330.4 20.0
H -0.926 -0.070 5.276 -0.888 -0.045 5.266 91.1 94.0 24.0 2.8
H -0.529 -1.447 4.160 -0.543 -1.377 4.140 -12.5 271.1 -2.1 9.6
H -2.068 -0.337 3.924 -1.973 -0.345 3.891 297.0 41.8 33.0 13.4
H 1.289 2.005 2.023 1.220 2.067 2.005 206.9 313.2 233.1 0.5
H 1.514 1.866 -0.357 1.503 1.860 -0.439 130.6 151.1 -151.5 5.0
H 1.003 0.942 -2.292 0.934 0.935 -2.354 -168.7 -237.6 93.3 3.8
H 0.331 -1.075 -4.904 0.365 -1.115 -4.927 -107.3 -165.6 -128.9 3.0
H 0.207 1.768 -4.772 0.190 1.762 -4.872 -154.6 60.5 -5.4 1.4
H -1.043 -1.562 -0.481 -1.035 -1.585 -0.441 -71.1 -96.5 6.5 1.0
H -1.307 -1.383 2.074 -1.306 -1.388 1.980 159.3 142.3 -118.5 5.3

Sum of the work: 436.7 kJ/mol. Energy above the relaxed shape: 453.0 kJ/mol

OCCCC[C@H](Br)CF:

21
positions, relaxed positions, forces, work
O 0.766 -0.357 3.451 0.766 -0.357 3.451 -2.0 -0.2 0.1 0.0
C -0.117 0.538 2.790 -0.117 0.538 2.790 0.8 -3.8 -0.4 0.0
C 0.105 0.579 1.288 0.105 0.579 1.288 2.5 7.4 -8.7 0.0
C -0.157 -0.768 0.629 -0.157 -0.768 0.629 -8.0 -31.1 -11.4 0.0
C 0.233 -0.821 -0.843 0.233 -0.821 -0.843 -73.1 -296.7 -115.0 0.0
C -0.428 0.217 -1.726 -0.428 0.217 -1.726 -10.7 -41.4 -14.4 0.0
Br -2.373 0.018 -1.720 -2.373 0.018 -1.720 3.1 2.7 0.2 0.0
C -0.009 0.113 -3.175 -0.009 0.113 -3.175 -1.1 4.9 -3.6 0.0
F 1.356 0.360 -3.257 1.356 0.360 -3.257 0.0 -0.3 1.4 0.0
H 1.652 0.004 3.394 1.652 0.004 3.394 1.8 0.5 -0.2 0.0
H -1.119 0.170 3.007 -1.119 0.170 3.007 -0.5 -0.1 0.0 0.0
H -0.033 1.542 3.213 -0.033 1.542 3.213 0.2 0.8 -0.6 0.0
H -0.555 1.345 0.870 -0.555 1.345 0.870 0.6 -0.7 1.4 0.0
H 1.132 0.903 1.086 1.132 0.903 1.086 -0.2 0.7 0.7 0.0
H 0.403 -1.535 1.164 0.403 -1.535 1.164 -0.4 1.0 -0.4 0.0
H -1.214 -1.018 0.736 -1.214 -1.018 0.736 0.3 0.8 0.4 0.0
H -0.049 -2.108 -1.371 0.016 -1.812 -1.249 85.1 382.9 151.8 68.7
H 1.311 -0.663 -0.942 1.311 -0.663 -0.942 -3.0 -26.2 -11.0 0.0
H -0.250 1.227 -1.365 -0.250 1.227 -1.365 4.1 -0.9 5.7 0.0
H -0.196 -0.888 -3.562 -0.196 -0.888 -3.562 -0.6 -0.3 2.9 0.0
H -0.521 0.851 -3.789 -0.521 0.851 -3.789 1.1 0.0 1.2 0.0

Sum of the work: 68.7 kJ/mol. Energy above the relaxed shape: 93.3 kJ/mol

COCNC(=O)NC=O:

17
positions, relaxed positions, forces, work
C -0.472 -0.092 2.352 -0.451 0.009 2.438 -119.6 739.0 345.9 50.9
O -1.273 0.973 1.531 -1.263 0.899 1.692 97.1 -336.2 344.1 40.6
C -1.602 0.275 0.422 -1.590 0.403 0.426 275.1 1065.8 -404.7 69.1
N -0.411 0.316 -0.511 -0.469 0.356 -0.480 -139.4 15.2 -24.7 4.0
C 0.195 -0.879 -0.789 0.190 -0.794 -0.727 192.9 1387.2 -273.5 50.0
O -0.106 -1.772 -0.215 -0.077 -1.888 -0.275 -113.9 -1109.0 361.8 51.8
N 1.440 -0.509 -1.554 1.289 -0.674 -1.611 -321.4 -1602.7 673.8 137.3
C 1.739 0.391 -2.262 1.783 0.436 -2.232 366.8 1211.7 -634.2 25.8
O 1.278 1.603 -2.202 1.343 1.561 -2.129 70.3 -321.3 -47.5 7.3
H -0.842 -0.988 2.627 -0.925 -0.970 2.526 -161.4 -272.5 -19.5 5.2
H -0.216 0.470 3.393 -0.327 0.451 3.422 -158.4 -97.5 -161.1 7.4
H 0.484 0.049 2.123 0.529 -0.119 1.975 377.0 -75.0 -241.4 32.6
H -1.767 -0.618 0.410 -1.997 -0.607 0.490 -245.4 -962.5 121.0 27.8
H -2.383 0.852 -0.076 -2.331 1.087 0.023 -16.8 -22.0 0.3 -3.0
H -0.100 1.184 -0.935 -0.104 1.199 -0.902 6.5 -19.6 -18.1 -0.5
H 1.816 -1.611 -1.642 1.748 -1.554 -1.777 -14.0 397.0 -43.3 14.7
H 2.672 0.235 -2.880 2.653 0.203 -2.859 -95.2 2.6 21.3 1.1

Sum of the work: 522.2 kJ/mol. Energy above the relaxed shape: 542.5 kJ/mol

CC(=O)O[C@H]1C[C@H]1/C=C/OC(F)(F)F:

23
positions, relaxed positions, forces, work
C -0.315 3.108 -0.151 -0.277 3.089 -0.104 361.4 4.6 274.2 13.3
C 0.710 2.076 -0.645 0.728 2.109 -0.623 -133.3 243.4 101.6 3.9
O 1.030 2.066 -1.794 1.073 1.986 -1.768 73.4 -111.6 -36.9 5.6
O 1.230 1.371 0.398 1.210 1.340 0.383 -24.0 20.9 -92.4 0.6
C 2.140 0.418 -0.016 2.115 0.342 -0.025 -27.4 -316.7 83.8 12.0
C 2.075 -0.936 0.846 2.084 -0.889 0.811 -227.0 359.0 -256.2 11.9
C 1.617 -0.883 -0.577 1.553 -0.927 -0.603 -299.9 15.4 31.2 8.9
C 0.116 -1.020 -0.886 0.111 -1.024 -0.908 110.4 122.0 -189.3 1.6
C -0.774 -1.489 -0.052 -0.794 -1.462 -0.045 57.3 -17.5 162.2 -0.2
O -2.107 -1.505 -0.374 -2.131 -1.509 -0.422 181.8 43.9 -329.2 5.6
C -2.938 -1.793 0.513 -2.998 -1.808 0.561 -451.7 -177.8 335.7 22.9
F -4.217 -1.789 0.009 -4.212 -1.800 0.052 163.2 -17.3 10.6 0.7
F -2.768 -3.022 1.125 -2.766 -3.010 1.094 12.6 87.4 -92.8 2.0
F -2.966 -0.935 1.528 -2.948 -0.926 1.563 27.1 51.7 42.5 1.2
H 0.113 3.593 0.843 0.119 3.612 0.762 -56.2 -61.5 -214.1 7.9
H -1.139 2.634 0.231 -1.166 2.546 0.214 -226.5 -112.1 37.9 7.7
H -0.482 3.810 -0.907 -0.537 3.790 -0.890 -42.3 89.0 -84.6 -0.4
H 3.066 0.735 -0.421 3.043 0.726 -0.420 61.1 51.2 1.1 -0.9
H 2.968 -1.335 0.973 3.013 -1.395 1.020 348.3 -185.4 106.9 15.9
H 1.344 -0.873 1.603 1.368 -0.882 1.620 -40.1 -16.0 76.0 0.2
H 2.143 -1.409 -1.322 2.198 -1.393 -1.335 105.9 -21.9 -58.5 3.1
H -0.243 -0.656 -1.899 -0.212 -0.704 -1.891 57.0 -46.8 127.0 2.5
H -0.514 -1.812 0.958 -0.577 -1.812 0.953 -31.2 -4.2 -36.7 1.1

Sum of the work: 127.0 kJ/mol. Energy above the relaxed shape: 128.6 kJ/mol

O=C[SiH2]OCOc1ccccc1:

22
positions, relaxed positions, forces, work
O -2.684 -0.745 2.640 -2.682 -0.736 2.637 28.6 3.9 -25.7 0.1
C -2.032 -0.378 1.675 -2.032 -0.353 1.681 -33.1 15.3 1.7 0.2
Si -2.962 -0.073 0.033 -2.983 -0.064 0.053 -91.7 -43.9 77.1 1.5
O -2.005 0.481 -1.158 -2.038 0.478 -1.184 -18.2 64.7 -25.4 0.5
C -1.171 -0.355 -1.857 -1.167 -0.388 -1.855 -1.1 -164.3 -37.9 2.7
O -0.321 -1.087 -0.981 -0.318 -1.075 -0.974 38.1 98.4 -12.6 0.6
C 0.728 -0.357 -0.427 0.738 -0.377 -0.435 -33.4 -152.5 -32.1 1.5
C 1.664 -1.130 0.251 1.673 -1.146 0.252 -154.5 -107.8 -60.6 0.1
C 2.702 -0.551 0.848 2.768 -0.532 0.840 433.4 170.2 182.5 15.2
C 2.981 0.846 0.724 2.937 0.847 0.748 -372.6 -46.6 -168.4 6.2
C 1.987 1.634 0.014 1.996 1.604 0.065 212.2 -136.5 173.9 7.4
C 0.887 0.991 -0.529 0.885 1.003 -0.528 -93.9 186.8 -71.2 1.2
H -0.950 -0.177 1.762 -0.941 -0.194 1.789 10.9 -11.4 19.1 0.4
H -3.613 -1.376 -0.329 -3.608 -1.350 -0.308 21.6 39.7 -0.7 0.6
H -3.978 0.977 0.314 -3.983 0.983 0.294 24.5 -20.9 -14.0 0.0
H -0.617 0.234 -2.587 -0.588 0.205 -2.562 13.4 -7.5 12.7 0.5
H -1.732 -1.183 -2.356 -1.724 -1.169 -2.371 24.7 75.8 17.2 0.5
H 1.544 -2.195 0.307 1.527 -2.215 0.308 -24.7 -23.7 -3.7 0.4
H 3.501 -1.132 1.434 3.493 -1.133 1.369 -148.8 58.4 -97.5 3.7
H 3.794 1.295 1.188 3.789 1.325 1.207 124.7 61.4 66.1 1.2
H 2.072 2.712 0.012 2.110 2.676 -0.006 -0.3 -6.1 -25.7 0.3
H 0.126 1.626 -1.011 0.145 1.610 -1.026 40.4 -53.4 25.4 0.6

Sum of the work: 45.5 kJ/mol. Energy above the relaxed shape: 45.9 kJ/mol